Geometry, computed (gas phase, Å, at the energy minimum)

24
C9H13ClO
H -1.5934 0.2865 -1.1737
H 0.5951 -0.7809 -2.0903
C 0.1803 2.1080 0.9979
C 0.7691 1.1780 -0.0697
C -1.3678 -0.1217 -0.1822
H -1.8251 -1.1097 -0.1249
H 1.8497 1.1071 0.0575
H 2.7308 -1.9639 -1.5912
C -1.3190 2.1556 0.8634
H 0.5927 1.6089 -1.0604
H 2.4653 -1.6943 0.1897
C -2.0152 0.8015 0.8391
H 0.3603 -0.6560 0.9606
O -1.9514 3.1749 0.7098
C 0.1476 -0.2161 -0.0198
C 2.0238 -1.8376 -0.7861
H 0.5645 3.1219 0.9158
H -3.0722 0.9569 0.6481
Cl -1.9072 0.0930 2.4881
H 0.3140 -2.9656 0.0737
C 0.7383 -1.1181 -1.0702
C 0.7290 -2.6035 -0.8561
H 0.5667 -3.2449 -1.7082
H 0.4241 1.7199 1.9891
SMILES: O=C1CC[C@H](C2CC2)C[C@H]1Cl

24
C9H13ClO
Cl 1.4707 -0.3712 -3.5822
H -0.4739 0.8896 -1.8640
H 0.4383 1.0740 0.4384
H 2.3651 -2.1361 0.8481
C 0.4796 -1.0247 0.8518
H -0.9846 1.5232 2.4117
O 2.4936 -2.3180 -1.6551
C -0.0543 0.0187 -1.3614
C 1.3868 -0.1814 -1.8235
H -1.4837 2.5854 0.1996
C -2.1391 1.7926 0.5314
H -3.1737 1.9097 0.2486
C 2.0121 -1.3658 -1.0951
H 0.4350 -0.8969 1.9338
H 2.5290 -0.3791 0.7156
H -0.1096 -1.9140 0.6098
C -0.1389 0.1837 0.1559
H -0.6425 -0.8502 -1.6691
H -2.6702 0.8393 2.4718
C -1.8378 1.1532 1.8612
C -1.5637 0.4079 0.5881
H 1.9738 0.7052 -1.5764
H -2.2412 -0.4038 0.3512
C 1.9291 -1.2414 0.4098
SMILES: O=C1CC[C@H](C2CC2)C[C@@H]1Cl